# Bond strengths of NCC(C=O)CC1CC1 (calculated, isolated molecules, 298.15 K, from a machine-learned potential, ±2 kJ/mol)

{"bond": "C-C", "radicals_formed": "[CH2]N + O=C[CH]CC1CC1", "bond_dissociation_enthalpy_kj_per_mol": 304}
{"bond": "C-C", "radicals_formed": "NC[CH]C=O + [CH2]C1CC1", "bond_dissociation_enthalpy_kj_per_mol": 326}
{"bond": "C-C", "radicals_formed": "NC[CH]CC1CC1 + [CH]=O", "bond_dissociation_enthalpy_kj_per_mol": 350}
{"bond": "C-N", "radicals_formed": "[NH2] + [CH2]C(C=O)CC1CC1", "bond_dissociation_enthalpy_kj_per_mol": 361}
{"bond": "C-H", "radicals_formed": "NC[C](C=O)CC1CC1 + [H]", "bond_dissociation_enthalpy_kj_per_mol": 369}
{"bond": "C-H", "radicals_formed": "NCC([C]=O)CC1CC1 + [H]", "bond_dissociation_enthalpy_kj_per_mol": 374}
{"bond": "C-H", "radicals_formed": "N[CH]C(C=O)CC1CC1 + [H]", "bond_dissociation_enthalpy_kj_per_mol": 384}
{"bond": "C-H", "radicals_formed": "NCC([CH]C1CC1)C=O + [H]", "bond_dissociation_enthalpy_kj_per_mol": 401}
{"bond": "C-C", "radicals_formed": "[CH2]C(C=O)CN + [CH]1CC1", "bond_dissociation_enthalpy_kj_per_mol": 410}
{"bond": "N-H", "radicals_formed": "[NH]CC(C=O)CC1CC1 + [H]", "bond_dissociation_enthalpy_kj_per_mol": 425}
{"bond": "C-H", "radicals_formed": "NCC(C=O)C[C]1CC1 + [H]", "bond_dissociation_enthalpy_kj_per_mol": 443}
{"bond": "C-H", "radicals_formed": "NCC(C=O)CC1[CH]C1 + [H]", "bond_dissociation_enthalpy_kj_per_mol": 456}